## Computed electron affinities of radicals (isolated molecules, 298.15 K, machine-learned potential, ±0.5 kcal/mol)

| radical | anion | electron affinity (kcal/mol) |
| --- | --- | --- |
| CC[CH]S(=O)(=O)C1CC1 | CC[CH-]S(=O)(=O)C1CC1 | 44.6 |
| CCCS(=O)(=O)[C]1CC1 | CCCS(=O)(=O)[C-]1CC1 | 49.4 |